**Reaction energies, computed (gas phase, 298.15 K, ±3 kJ/mol)**

| reaction | reaction enthalpy (kJ/mol) |
| --- | --- |
| O=C(O)CC1OC1c1ccncc1 + O ⇌ O=C(O)CC(O)C(O)c1ccncc1 | -97.7 |